# Bonds broken and formed, computed (isolated molecules, 298.15 K, bond dissociation enthalpies in kcal/mol, ±0.5 kcal/mol)

CC(C)(F)CC(=O)O + Cl → O=C(O)Cl + CC(C)(C)F
Broken: C-C in CC(C)(F)CC(=O)O 93.6, Cl-H in Cl 103.0
Formed: C-Cl in O=C(O)Cl 84.1, C-H in CC(C)(C)F 103.5
ΔH = 196.6 - 187.6 = 9.0 kcal/mol